Isomers (computed, isolated molecules, 298.15 K, machine-learned potential, ±1.1 kJ/mol)

**C9H12F3N3OS**

| isomer | enthalpy above the lowest of these (kJ/mol) |
| --- | --- |
| FC(F)(F)O[C@H](c1ncns1)[C@@H]1CCCCN1 | 0.0 |
| FC(F)(F)O[C@H](c1ncns1)[C@H]1CCCCN1 | 3.2 |

**C6H10O2S2**

| isomer | enthalpy above the lowest of these (kJ/mol) |
| --- | --- |
| CS[C@H](C=O)/C=C/[S@@](C)=O | 0.0 |
| CS[C@H](C=O)/C=C/[S@](C)=O | 0.3 |
| CS[C@H](C=O)/C=C\[S@@](C)=O | 5.0 |
| CS[C@H](C=O)/C=C\[S@](C)=O | 6.1 |

**C12H12N2O2**

| isomer | enthalpy above the lowest of these (kJ/mol) |
| --- | --- |
| N#CCC(=O)/C=C/[C@H](O)c1ccc(N)cc1 | 0.0 |
| N#CCC(=O)/C=C\[C@H](O)c1ccc(N)cc1 | 9.8 |